# Acidities (calculated, isolated molecules, 298.15 K, ±0.5 kcal/mol)

## O=C1CC(C(F)(F)F)CN1C(F)(F)F

ion formed: atom, deprotonation enthalpy (kcal/mol)
- O=C1[CH-]C(C(F)(F)F)CN1C(F)(F)F: C, 349.4

## O=CCCCCCCO

- O=C[CH-]CCCCCO: C, 352.3
- O=CCCCCCC[O-]: O, 372.6

## OC1NCC2CCCC21

- [O-]C1NCC2CCCC21: O, 370.8
- OC1[N-]CC2CCCC21: N, 380.3

## CSCNC(=O)OCCO

- CSC[N-]C(=O)OCCO: N, 345.9
- CSCNC(=O)OCC[O-]: O, 366.9

## CC(=O)OC1CC1S(C)=O

- [CH2-]C(=O)OC1CC1S(C)=O: C, 359.4
- CC(=O)OC1C[C-]1S(C)=O: C, 366.1
- [CH2-]S(=O)C1CC1OC(C)=O: C, 370.7